## Calculated deprotonation enthalpies of Nc1cn[nH]c1C=NO (isolated molecules, 298.15 K, ±0.5 kcal/mol)

{"ion_formed": "Nc1cn[nH]c1C=N[O-]", "atom": "O", "deprotonation_enthalpy_kcal_per_mol": 344.5}
{"ion_formed": "Nc1cn[n-]c1C=NO", "atom": "N", "deprotonation_enthalpy_kcal_per_mol": 345.8}
{"ion_formed": "[NH-]c1cn[nH]c1C=NO", "atom": "N", "deprotonation_enthalpy_kcal_per_mol": 359.9}